Distorted molecules: computed positions (Å) and forces (eV/Å, ±0.009); atoms in the order of the SMILES, hydrogens last

## COCCC[C@@H](Br)[Si](C)(C)C

Energy above the relaxed shape: 10.539 eV

{"atoms": ["C", "O", "C", "C", "C", "C", "Br", "Si", "C", "C", "C", "H", "H", "H", "H", "H", "H", "H", "H", "H", "H", "H", "H", "H", "H", "H", "H", "H", "H", "H"],
 "positions": [[-1.808, 0.021, -3.581], [-1.972, 0.059, -2.061], [-1.751, 1.286, -1.597], [-2.131, 1.285, -0.087], [-1.066, 0.411, 0.696], [0.453, 0.564, 0.316], [0.939, 2.356, 0.872], [1.477, -0.629, 1.142], [1.235, -0.515, 2.985], [3.438, -0.195, 0.699], [1.08, -2.362, 0.726], [-2.709, 0.562, -3.828], [-0.844, 0.364, -3.683], [-1.819, -0.861, -3.814], [-0.947, 1.712, -1.815], [-2.649, 1.964, -2.06], [-3.17, 1.075, 0.077], [-1.991, 2.326, 0.301], [-1.191, 0.474, 1.788], [-1.308, -0.542, 0.181], [0.481, 0.709, -0.805], [0.152, -0.896, 3.314], [2.027, -1.166, 3.705], [1.582, 0.409, 3.409], [3.234, -0.278, -0.378], [3.584, 0.422, 1.051], [3.849, -1.068, 1.259], [-0.08, -2.609, 1.129], [1.616, -2.985, 1.124], [1.038, -2.515, -0.49]],
 "forces": [[-1.854, 7.947, 6.339], [0.772, -3.567, -2.525], [-11.091, 0.266, 2.801], [3.436, 2.135, 0.349], [-0.794, -0.821, -1.701], [-3.48, 2.448, -2.056], [0.562, 0.731, 0.337], [3.723, -0.668, 1.572], [0.305, -2.689, 2.771], [-11.521, -35.28, -17.18], [-9.296, 5.297, -6.596], [0.454, 0.532, -1.209], [1.735, 1.652, -1.201], [-0.577, -9.604, -2.529], [7.265, 3.42, -1.771], [1.962, -0.654, 0.662], [-0.253, -0.825, 0.076], [-0.198, -0.501, -0.512], [-0.124, -0.448, -0.528], [0.113, -0.386, 1.346], [0.361, -0.858, 1.227], [2.321, 1.247, -0.459], [-2.003, 0.818, -2.383], [-0.883, 1.034, 0.044], [1.366, 0.205, 0.406], [8.319, 33.997, 17.999], [0.273, 0.455, -1.225], [2.97, 0.73, -1.177], [6.018, -6.772, 4.12], [0.12, 0.16, 3.005]]}

## CC[C@@H](O)/C=C/C(=O)O

Energy above the relaxed shape: 0.670 eV

{"atoms": ["C", "C", "C", "O", "C", "C", "C", "O", "O", "H", "H", "H", "H", "H", "H", "H", "H", "H", "H"],
 "positions": [[-0.795, -2.223, 1.846], [-0.857, -0.899, 1.169], [0.451, -0.511, 0.518], [0.83, -1.376, -0.576], [0.35, 0.852, -0.099], [0.504, 1.162, -1.328], [0.403, 2.552, -1.873], [0.115, 3.494, -1.097], [0.615, 2.72, -3.121], [-0.04, -2.268, 2.602], [-0.534, -3.08, 1.163], [-1.717, -2.461, 2.278], [-1.098, -0.114, 1.894], [-1.619, -0.874, 0.422], [1.213, -0.45, 1.212], [0.958, -2.251, -0.141], [0.098, 1.661, 0.617], [0.819, 0.433, -2.119], [0.426, 3.617, -3.33]],
 "forces": [[1.168, -1.4, -1.171], [0.565, 0.612, 0.194], [-1.194, 0.614, -3.088], [-0.043, -1.304, 1.68], [-0.903, 0.254, 4.126], [1.377, 0.134, -5.615], [-1.356, 1.512, 5.86], [0.527, -1.53, -1.941], [0.629, -1.431, -2.366], [0.452, 0.216, 0.667], [-0.406, 0.879, 0.319], [-1.381, -0.446, 0.73], [-0.012, -0.096, 0.004], [-0.593, -0.036, -0.575], [1.751, -0.184, 1.699], [-0.076, 0.885, -0.855], [0.123, -0.454, -0.51], [-0.473, 0.411, 1.057], [-0.157, 1.363, -0.213]]}

## O=C(O)CS(=O)(=O)O

Energy above the relaxed shape: 0.797 eV

{"atoms": ["O", "C", "O", "C", "S", "O", "O", "O", "H", "H", "H", "H"],
 "positions": [[-0.974, 1.184, -0.966], [-0.577, 1.063, 0.258], [-0.574, 2.081, 1.081], [0.043, -0.219, 0.828], [0.809, -1.203, -0.43], [1.155, -2.376, 0.091], [1.854, -0.381, -1.009], [-0.334, -1.46, -1.508], [-0.963, 2.812, 0.643], [0.726, -0.019, 1.591], [-0.852, -0.792, 1.202], [-0.588, -0.558, -1.803]],
 "forces": [[1.215, -0.714, 4.64], [-0.205, -0.03, -4.994], [0.511, -1.205, 1.278], [-3.465, 0.051, -1.379], [0.212, 7.563, -4.529], [1.528, -7.413, 3.366], [-1.576, -0.577, 0.543], [0.472, 0.685, 0.872], [-0.665, 1.265, -0.835], [1.106, 0.228, 1.154], [1.028, 0.291, -0.061], [-0.159, -0.142, -0.053]]}

## C=C/C=C\B(O)O

Energy above the relaxed shape: 0.253 eV

{"atoms": ["C", "C", "C", "C", "B", "O", "O", "H", "H", "H", "H", "H", "H", "H"],
 "positions": [[0.248, -1.921, 0.633], [1.218, -1.009, 0.512], [1.304, -0.012, -0.568], [0.38, 0.923, -1.002], [-1.013, 1.187, -0.252], [-1.791, 2.117, -0.875], [-1.468, 0.652, 0.917], [-0.563, -1.971, -0.081], [0.261, -2.647, 1.433], [2.047, -1.031, 1.211], [2.253, -0.007, -1.095], [0.611, 1.505, -1.779], [-2.605, 2.274, -0.39], [-0.867, -0.008, 1.27]],
 "forces": [[-0.012, -0.018, 0.026], [-0.178, 0.208, -0.109], [-0.722, 1.392, -1.038], [-0.78, -3.862, 4.766], [0.602, 0.249, -0.676], [-0.204, 0.054, 0.069], [0.193, -0.027, -0.165], [-0.02, 0.0, -0.008], [0.008, -0.006, -0.013], [0.007, 0.018, -0.023], [0.13, -0.108, 0.055], [0.971, 2.108, -2.896], [-0.008, 0.014, -0.017], [0.012, -0.022, 0.029]]}